Conformers (computed, gas phase, atoms numbered as in the SMILES, hydrogens last, machine-learned potential, ±0.1 kcal/mol)

O=C(Oc1ccc2c(c1)NCCCC2)n1nnc(S/C=N/O)n1:

conformer	shape	ΔE (kcal/mol)
1	O1-C2-O3-C4 0°; C2-O3-C4-C5 -60°; O1-C2-N15-N16 -178°; N17-C18-S19-C20 176°; C18-S19-C20-N21 159°	0.00
2	O1-C2-O3-C4 0°; C2-O3-C4-C5 71°; O1-C2-N15-N16 -179°; N17-C18-S19-C20 173°; C18-S19-C20-N21 155°	0.02
3	O1-C2-O3-C4 -1°; C2-O3-C4-C5 88°; O1-C2-N15-N16 180°; N17-C18-S19-C20 173°; C18-S19-C20-N21 153°	0.05
4	O1-C2-O3-C4 1°; C2-O3-C4-C5 -55°; O1-C2-N15-N16 -177°; N17-C18-S19-C20 5°; C18-S19-C20-N21 167°	0.31
5	O1-C2-O3-C4 0°; C2-O3-C4-C5 -110°; O1-C2-N15-N16 -179°; N17-C18-S19-C20 -174°; C18-S19-C20-N21 -162°	1.85

O=C(Oc1ccc2c(c1)NCCCC2)n1nnc(S/C=N\O)n1:

conformer	shape	ΔE (kcal/mol)
1	O1-C2-O3-C4 1°; C2-O3-C4-C5 111°; O1-C2-N15-N16 179°; N17-C18-S19-C20 178°; C18-S19-C20-N21 179°	0.00
2	O1-C2-O3-C4 -2°; C2-O3-C4-C5 50°; O1-C2-N15-N16 174°; N17-C18-S19-C20 -2°; C18-S19-C20-N21 179°	0.11
3	O1-C2-O3-C4 -1°; C2-O3-C4-C5 57°; O1-C2-N15-N16 -1°; N17-C18-S19-C20 7°; C18-S19-C20-N21 180°	2.04
4	O1-C2-O3-C4 -1°; C2-O3-C4-C5 -82°; O1-C2-N15-N16 0°; N17-C18-S19-C20 5°; C18-S19-C20-N21 -180°	2.13
5	O1-C2-O3-C4 0°; C2-O3-C4-C5 -59°; O1-C2-N15-N16 2°; N17-C18-S19-C20 -179°; C18-S19-C20-N21 179°	2.15

C#C[C@@H]1COC(=O)[C@H]1C(C)C:

conformer	shape	ΔE (kcal/mol)
1	C6-C8-C9-C10 -172°	0.00
2	C6-C8-C9-C10 51°	0.33
3	C6-C8-C9-C10 164°	0.75
4	C6-C8-C9-C10 -172°	1.50
5	C6-C8-C9-C10 -69°	2.00

NC(=O)[C@@H]1CSC[C@@H]1CNc1ccccn1:

conformer	shape	ΔE (kcal/mol)
1	H17-N1-C2-O3 -171°; N1-C2-C4-C5 29°; C7-C8-C9-N10 -54°; C8-C9-N10-C11 99°; C9-N10-C11-C12 175°; hydrogen bond N10-H···O3 2.19 Å	0.00
2	H17-N1-C2-O3 13°; N1-C2-C4-C5 -163°; C7-C8-C9-N10 -177°; C8-C9-N10-C11 -66°; C9-N10-C11-C12 169°	1.00
3	H17-N1-C2-O3 -2°; N1-C2-C4-C5 28°; C7-C8-C9-N10 -176°; C8-C9-N10-C11 -64°; C9-N10-C11-C12 -25°	1.05
4	H17-N1-C2-O3 -162°; N1-C2-C4-C5 -11°; C7-C8-C9-N10 -176°; C8-C9-N10-C11 108°; C9-N10-C11-C12 -170°	2.09
5	H17-N1-C2-O3 9°; N1-C2-C4-C5 -149°; C7-C8-C9-N10 -179°; C8-C9-N10-C11 -180°; C9-N10-C11-C12 -23°	3.48

CC#CCC(=O)O[C@@H](C)CC(=O)O:

conformer	shape	ΔE (kcal/mol)
1	C3-C4-C5-O6 133°; C4-C5-O7-C8 172°; C5-O7-C8-C9 93°; O7-C8-C10-C11 53°; C8-C10-C11-O12 -135°	0.00
2	C3-C4-C5-O6 -7°; C4-C5-O7-C8 175°; C5-O7-C8-C9 85°; O7-C8-C10-C11 65°; C8-C10-C11-O12 18°	0.60
3	C3-C4-C5-O6 -131°; C4-C5-O7-C8 -179°; C5-O7-C8-C9 159°; O7-C8-C10-C11 172°; C8-C10-C11-O12 -6°	0.84
4	C3-C4-C5-O6 131°; C4-C5-O7-C8 -180°; C5-O7-C8-C9 82°; O7-C8-C10-C11 169°; C8-C10-C11-O12 -9°	1.08
5	C3-C4-C5-O6 2°; C4-C5-O7-C8 -179°; C5-O7-C8-C9 81°; O7-C8-C10-C11 169°; C8-C10-C11-O12 -9°	1.09

COc1ccc(NC(N)=O)cc1:

conformer	shape	ΔE (kcal/mol)
1	C1-O2-C3-C4 -1°; C5-C6-N7-C8 -59°; C6-N7-C8-N9 7°; N7-C8-N9-H19 -26°	0.00
2	C1-O2-C3-C4 -1°; C5-C6-N7-C8 123°; C6-N7-C8-N9 7°; N7-C8-N9-H19 -167°	0.01
3	C1-O2-C3-C4 180°; C5-C6-N7-C8 169°; C6-N7-C8-N9 -177°; N7-C8-N9-H19 -34°	0.34
4	C1-O2-C3-C4 0°; C5-C6-N7-C8 -167°; C6-N7-C8-N9 177°; N7-C8-N9-H19 34°	0.63